## Tautomeric equilibria, calculated (isolated molecules, 298.15 K, ±2 kJ/mol)

tautomer A: tautomer B | ΔH (A to B) (kJ/mol) | ΔG (A to B) (kJ/mol) | B at equilibrium (%)
C=C(O)Oc1cc(N=C(C)O)on1: CC(=O)Nc1cc(OC(C)=O)no1 | -125 | -133 | >99
C=C(O)Oc1cc(NC(C)=O)on1: CC(=O)Nc1cc(OC(C)=O)no1 | -91 | -96 | >99
C=C(O)N=c1cc(OC(C)=O)[nH]o1: CC(=O)Nc1cc(OC(C)=O)no1 | -155 | -159 | >99
C=C(O)Oc1cc(=NC(C)=O)o[nH]1: CC(=O)Nc1cc(OC(C)=O)no1 | -187 | -190 | >99